Isomers of C14H19NO (calculated, gas phase, 298.15 K, from a machine-learned potential, ±0.011 eV)

| isomer | ΔH relative to the lowest isomer listed (eV) |
| --- | --- |
| C=C(C)CN(C)/C=C/c1ccc(OC)cc1 | 0.000 |
| C=C(C)CN(C)/C=C\c1ccc(OC)cc1 | 0.151 |